Tautomers, computed (gas phase, 298.15 K, from a machine-learned potential, ±0.016 eV)

| tautomer A | tautomer B | ΔH (A to B) (eV) | ΔG (A to B) (eV) | B at equilibrium (%) |
| --- | --- | --- | --- | --- |
| CC(=O)C(=CO)CO | CC(=O)C(C=O)CO | 0.131 | 0.085 | 3 |
| C=C(O)C(=CO)CO | CC(=O)C(C=O)CO | -0.618 | -0.661 | >99 |
| C=C(O)C(C=O)CO | CC(=O)C(C=O)CO | -0.502 | -0.525 | >99 |
| CC(O)=C(C=O)CO | CC(=O)C(C=O)CO | 0.043 | 0.026 | 27 |
| CC(=O)CCC(C)=CO | CC(=O)CCC(C)C=O | -0.184 | -0.223 | >99 |
| C=C(O)CCC(C)=CO | CC(=O)CCC(C)C=O | -0.870 | -0.935 | >99 |
| CC(O)=CCC(C)C=O | CC(=O)CCC(C)C=O | -0.349 | -0.411 | >99 |
| C=C(O)CCC(C)C=O | CC(=O)CCC(C)C=O | -0.576 | -0.593 | >99 |
| C=C(O)CCC=CO | CC(=O)CCCC=O | -0.932 | -0.951 | >99 |
| CC(O)=CCCC=O | CC(=O)CCCC=O | -0.505 | -0.506 | >99 |
| C=C(O)CCCC=O | CC(=O)CCCC=O | -0.529 | -0.597 | >99 |
| CC(=O)CCC=CO | CC(=O)CCCC=O | -0.231 | -0.270 | >99 |